Computed reaction enthalpies from bond strengths (isolated molecules, 298.15 K, bond dissociation enthalpies in kcal/mol, machine-learned potential, ±0.6 kcal/mol)

CC(C)(C)c1ccccc1C#N + [H][H] → CC(C)(C)c1ccccc1 + C#N: ΔH -1.9 kcal/mol
  broken: C-C in CC(C)(C)c1ccccc1C#N 131.5, H-H in [H][H] 104.1
  formed: C-H in CC(C)(C)c1ccccc1 111.2, C-H in C#N 126.3

CC(C)(C)c1ccccc1CO + ClCl → CC(C)(C)c1cc(Cl)ccc1CO + Cl: ΔH -29.8 kcal/mol
  broken: C-H in CC(C)(C)c1ccccc1CO 112.5, Cl-Cl in ClCl 57.8
  formed: C-Cl in CC(C)(C)c1cc(Cl)ccc1CO 97.1, H-Cl in Cl 103.0